**Electron affinities of radicals (calculated, gas phase, 298.15 K, from a machine-learned potential, ±0.5 kcal/mol)**

radical: anion | electron affinity (kcal/mol)
CS(=O)(=O)[CH]C(O)CCN: CS(=O)(=O)[CH-]C(O)CCN | 53.0
[CH2]S(=O)(=O)CC(O)CCN: [CH2-]S(=O)(=O)CC(O)CCN | 56.4
CS(=O)(=O)[CH]C(O)CCc1ccccc1: CS(=O)(=O)[CH-]C(O)CCc1ccccc1 | 56.7
CS(=O)(=O)[CH]C(O)CF: CS(=O)(=O)[CH-]C(O)CF | 58.5
[CH2]S(=O)(=O)CC(O)CCc1ccccc1: [CH2-]S(=O)(=O)CC(O)CCc1ccccc1 | 60.5
[CH2]S(=O)(=O)CC(O)CF: [CH2-]S(=O)(=O)CC(O)CF | 61.5
CS(=O)(=O)CC([O])CCc1ccccc1: CS(=O)(=O)CC([O-])CCc1ccccc1 | 67.8
CS(=O)(=O)[CH]C(O)CN[N+](=O)[O-]: CS(=O)(=O)[CH-]C(O)CN[N+](=O)[O-] | 68.1
[CH2]S(=O)(=O)CC(O)CN[N+](=O)[O-]: [CH2-]S(=O)(=O)CC(O)CN[N+](=O)[O-] | 68.3
CS(=O)(=O)CC([O])CCN: CS(=O)(=O)CC([O-])CCN | 69.7
CS(=O)(=O)CC([O])CF: CS(=O)(=O)CC([O-])CF | 74.3
CS(=O)(=O)CC([O])CN[N+](=O)[O-]: CS(=O)(=O)CC([O-])CN[N+](=O)[O-] | 85.4